Isomers of C16H14N2O3, calculated (isolated molecules, 298.15 K, machine-learned potential, ±0.9 kcal/mol)

| isomer | ΔH relative to the lowest isomer listed (kcal/mol) |
| --- | --- |
| CC(=O)c1cccc(OC(=O)c2cc3c(nn2)CCC3)c1 | 0.0 |
| O=C(O[C@@H]1C[C@H](C#Cc2cc[nH]n2)CO1)c1ccccc1 | 28.2 |
| COc1c(C=O)cc(C)c2cc(Cc3cnno3)ccc12 | 29.0 |